**Conformers, calculated (isolated molecules, atoms numbered as in the SMILES, hydrogens last, from a machine-learned potential, ±0.1 kcal/mol)**

NCc1c(C(=O)/C=N/O)cc(C(=O)OCF)c2ncccc12

| conformer | shape | relative energy (kcal/mol) |
| --- | --- | --- |
| 1 | H23-N1-C2-C3 -65°; N1-C2-C3-C4 94°; C3-C4-C5-O6 -42°; C4-C5-C7-N8 -14°; C7-N8-O9-H28 -179° | 0.00 |
| 2 | H23-N1-C2-C3 68°; N1-C2-C3-C4 -102°; C3-C4-C5-O6 42°; C4-C5-C7-N8 14°; C7-N8-O9-H28 -180° | 1.35 |
| 3 | H23-N1-C2-C3 -176°; N1-C2-C3-C4 -102°; C3-C4-C5-O6 42°; C4-C5-C7-N8 14°; C7-N8-O9-H28 179° | 1.36 |
| 4 | H23-N1-C2-C3 65°; N1-C2-C3-C4 -94°; C3-C4-C5-O6 42°; C4-C5-C7-N8 13°; C7-N8-O9-H28 179° | 1.62 |
| 5 | H23-N1-C2-C3 59°; N1-C2-C3-C4 -112°; C3-C4-C5-O6 -51°; C4-C5-C7-N8 -13°; C7-N8-O9-H28 -180° | 2.62 |

NCc1c(C(=O)O)cc(/C=C/NO)c2c1[C@H](N)[C@](Cl)(C(=O)O)C2

| conformer | shape | relative energy (kcal/mol) |
| --- | --- | --- |
| 1 | H24-N1-C2-C3 177°; N1-C2-C3-C4 -99°; C3-C4-C5-O6 23°; C4-C5-O7-H28 -176°; C8-C9-C10-C11 -25°; hydrogen bond N17-H···N1 1.98 Å; hydrogen bond O22-H···N17 1.67 Å | 0.00 |
| 2 | H24-N1-C2-C3 -64°; N1-C2-C3-C4 -76°; C3-C4-C5-O6 -146°; C4-C5-O7-H28 0°; C8-C9-C10-C11 160°; hydrogen bond O7-H···N1 1.77 Å | 1.25 |
| 3 | H24-N1-C2-C3 -73°; N1-C2-C3-C4 88°; C3-C4-C5-O6 -19°; C4-C5-O7-H28 177°; C8-C9-C10-C11 21° | 3.85 |
| 4 | H24-N1-C2-C3 -57°; N1-C2-C3-C4 -90°; C3-C4-C5-O6 -155°; C4-C5-O7-H28 179°; C8-C9-C10-C11 25° | 4.68 |
| 5 | H24-N1-C2-C3 68°; N1-C2-C3-C4 -77°; C3-C4-C5-O6 16°; C4-C5-O7-H28 -179°; C8-C9-C10-C11 160°; hydrogen bond N1-H···O6 2.20 Å | 4.87 |

NCc1c(C(=O)O)cc(/C=C/NO)c2c1[C@H](N)[C@@](Cl)(C(=O)O)C2

| conformer | shape | relative energy (kcal/mol) |
| --- | --- | --- |
| 1 | H24-N1-C2-C3 -64°; N1-C2-C3-C4 -75°; C3-C4-C5-O6 -147°; C4-C5-O7-H28 0°; C8-C9-C10-C11 -23°; hydrogen bond O7-H···N1 1.76 Å | 0.00 |
| 2 | H24-N1-C2-C3 176°; N1-C2-C3-C4 -78°; C3-C4-C5-O6 -149°; C4-C5-O7-H28 -2°; C8-C9-C10-C11 22°; hydrogen bond O7-H···N1 1.75 Å | 1.71 |
| 3 | H24-N1-C2-C3 -167°; N1-C2-C3-C4 -91°; C3-C4-C5-O6 26°; C4-C5-O7-H28 -177°; C8-C9-C10-C11 -24° | 3.00 |
| 4 | H24-N1-C2-C3 52°; N1-C2-C3-C4 83°; C3-C4-C5-O6 -21°; C4-C5-O7-H28 178°; C8-C9-C10-C11 -27°; hydrogen bond N1-H···O6 2.30 Å | 3.25 |
| 5 | H24-N1-C2-C3 -176°; N1-C2-C3-C4 -99°; C3-C4-C5-O6 -154°; C4-C5-O7-H28 178°; C8-C9-C10-C11 -25° | 3.83 |

NCc1c(C(=O)O)cc(/C=C\NO)c2c1[C@H](N)[C@](Cl)(C(=O)O)C2

| conformer | shape | relative energy (kcal/mol) |
| --- | --- | --- |
| 1 | H24-N1-C2-C3 63°; N1-C2-C3-C4 -98°; C3-C4-C5-O6 23°; C4-C5-O7-H28 -177°; C8-C9-C10-C11 -127°; hydrogen bond N17-H···N1 1.98 Å; hydrogen bond O22-H···N17 1.68 Å | 0.00 |
| 2 | H24-N1-C2-C3 63°; N1-C2-C3-C4 -87°; C3-C4-C5-O6 23°; C4-C5-O7-H28 -177°; C8-C9-C10-C11 -122° | 1.68 |
| 3 | H24-N1-C2-C3 69°; N1-C2-C3-C4 -98°; C3-C4-C5-O6 25°; C4-C5-O7-H28 -177°; C8-C9-C10-C11 -52° | 2.11 |
| 4 | H24-N1-C2-C3 -59°; N1-C2-C3-C4 -70°; C3-C4-C5-O6 -148°; C4-C5-O7-H28 3°; C8-C9-C10-C11 -129°; hydrogen bond O7-H···N1 1.73 Å | 2.19 |
| 5 | H24-N1-C2-C3 178°; N1-C2-C3-C4 -76°; C3-C4-C5-O6 -146°; C4-C5-O7-H28 0°; C8-C9-C10-C11 109°; hydrogen bond O7-H···N1 1.77 Å | 3.24 |